**Electron affinities of radicals (computed, gas phase, 298.15 K, ±2 kJ/mol)**

{"radical": "O=S(=O)([CH]F)NCCc1ccccc1", "anion": "O=S(=O)([CH-]F)NCCc1ccccc1", "electron_affinity_kj_per_mol": 200.0}
{"radical": "O=S(=O)(CF)[N]CCc1ccccc1", "anion": "O=S(=O)(CF)[N-]CCc1ccccc1", "electron_affinity_kj_per_mol": 323.8}